# Reaction energies, computed (isolated molecules, 298.15 K, ±4 kJ/mol)

reaction                                                                 type                                                heat of reaction (kJ/mol)
CCCC(=O)C(=O)CSC + C#N ⇌ CCCC(O)(C#N)C(=O)CSC                            addition of hydrogen cyanide to the carbonyl group  -53.6
CCCC(=O)C(=O)CSC + CN ⇌ CCCC(=O)C(CSC)=NC + O                            imine formation with methylamine                    -15.1
CCCC(=O)C(=O)CSC + C ⇌ CC + CCC(=O)C(=O)CSC                              exchange of groups with methane                     10.5
CCCC(=O)C(=O)CSC + ClCl ⇌ CSCC(=O)C(=O)CCCCl + Cl                        chlorination of a saturated carbon                  -118.4
CCCC(=O)C(=O)Cc1ccc(C)cc1 + CO ⇌ CCCC(O)(OC)C(=O)Cc1ccc(C)cc1            addition of methanol to the carbonyl group          -37.9
CCCC(=O)C(=O)Cc1ccc(C)cc1 + ClCl ⇌ CCCC(=O)C(=O)C(Cl)c1ccc(C)cc1 + Cl    chlorination of a saturated carbon                  -109.4
CCCC(=O)C(=O)Cc1ccc(C)cc1 + [H][H] ⇌ CCCC(O)C(=O)Cc1ccc(C)cc1            hydrogenation of the C=O bond                       -75.4
CCCC(=O)C(=O)Cc1ccc(C)cc1 + O ⇌ CCCC(=O)C(O)(O)Cc1ccc(C)cc1              hydration of the carbonyl group                     -33.7
CN(C)CC(=O)C(=O)CCc1ccccc1 + NO ⇌ CN(C)CC(=O)C(CCc1ccccc1)=NO + O        oxime formation                                     -57.7
CN(C)CC(=O)C(=O)CCc1ccccc1 + CN ⇌ CN=C(CCc1ccccc1)C(=O)CN(C)C + O        imine formation with methylamine                    -14.1
CN(C)CC(=O)C(=O)CCc1ccccc1 + ClCl ⇌ CN(C)CC(=O)C(=O)CCc1cccc(Cl)c1 + Cl  chlorination of the aromatic ring                   -127.3
CN(C)CC(=O)C(=O)CCc1ccccc1 + C ⇌ CCC(=O)C(=O)CN(C)C + Cc1ccccc1          exchange of groups with methane                     13.6